**Bond lengths and angles, computed (gas phase, atoms numbered as in the SMILES, hydrogens last)**

C=C(C(C)=O)[C@]1([C@H](F)COCN)CCO[C@H](N)O1

bond	length (Å)
C1=C2	1.338
C2-C3	1.495
C3-C4	1.510
C3=O5	1.217
C2-C6	1.525
C6-C7	1.537
C7-F8	1.399
C7-C9	1.506
C9-O10	1.413
O10-C11	1.404
C11-N12	1.447
C6-C13	1.539
C13-C14	1.519
C14-O15	1.423
O15-C16	1.385
C16-N17	1.416
C16-O18	1.434
O18-C6	1.430

angle	value (degrees)
C1-C2-C3	120.0
C1-C2-C6	121.4
C3-C2-C6	118.6
C2-C3-C4	118.9
C2-C3-O5	121.2
C4-C3-O5	119.9
C2-C6-C7	108.4
C2-C6-C13	109.4
C2-C6-O18	105.7
C7-C6-C13	113.0
C7-C6-O18	110.4
C13-C6-O18	109.6
C6-C7-F8	109.7
C6-C7-C9	112.9

C=C(C(C)=O)[C@H]1CC[C@]2([C@](C)(O)B(O)O)[C@H](OC)CNC[C@@H]12

bond	length (Å)
C1=C2	1.336
C2-C3	1.499
C3-C4	1.505
C3=O5	1.220
C2-C6	1.510
C6-C7	1.557
C7-C8	1.550
C8-C9	1.548
C9-C10	1.568
C10-C11	1.548
C10-O12	1.443
C10-B13	1.602
B13-O14	1.360
B13-O15	1.375
C9-C16	1.552
C16-O17	1.431
O17-C18	1.408
C16-C19	1.536
C19-N20	1.462
N20-C21	1.467
C21-C22	1.528
C22-C6	1.534
C22-C9	1.547

angle	value (degrees)
C1-C2-C3	115.9
C1-C2-C6	126.6
C3-C2-C6	117.3
C2-C3-C4	117.4
C2-C3-O5	121.3
C4-C3-O5	121.3
C2-C6-C7	113.7
C2-C6-C22	119.2
C7-C6-C22	100.2
C6-C7-C8	107.8
C7-C8-C9	107.0
C8-C9-C10	109.5
C8-C9-C16	113.2
C8-C9-C22	100.5

C=C(C(C)=O)[C@H]1CC[C@]2([C@@](C)(O)B(O)O)[C@H]1CNC[C@@H]2OC

bond	length (Å)
C1=C2	1.339
C2-C3	1.494
C3-C4	1.511
C3=O5	1.217
C2-C6	1.502
C6-C7	1.523
C7-C8	1.526
C8-C9	1.553
C9-C10	1.560
C10-C11	1.527
C10-O12	1.444
C10-B13	1.604
B13-O14	1.366
B13-O15	1.369
C9-C16	1.565
C16-C17	1.524
C17-N18	1.462
N18-C19	1.469
C19-C20	1.523
C20-O21	1.420
O21-C22	1.411
C16-C6	1.550
C20-C9	1.530

angle	value (degrees)
C1-C2-C3	120.1
C1-C2-C6	123.9
C3-C2-C6	116.0
C2-C3-C4	119.7
C2-C3-O5	120.0
C4-C3-O5	120.3
C2-C6-C7	116.5
C2-C6-C16	115.2
C7-C6-C16	104.5
C6-C7-C8	102.6
C7-C8-C9	106.3
C8-C9-C10	111.6
C8-C9-C16	105.0
C8-C9-C20	110.0

C=C(C(C)=O)c1cocc1OC[C@H](Cn1cnnn1)OC(F)(F)F

bond	length (Å)
C1=C2	1.338
C2-C3	1.504
C3-C4	1.502
C3=O5	1.216
C2-C6	1.464
C6:C7	1.359
C7:O8	1.352
O8:C9	1.367
C9:C10	1.357
C10-O11	1.353
O11-C12	1.417
C12-C13	1.512
C13-C14	1.525
C14-N15	1.445
N15:C16	1.341
C16:N17	1.314
N17:N18	1.359
N18:N19	1.291
C13-O20	1.441
O20-C21	1.340
C21-F22	1.340
C21-F23	1.336
C21-F24	1.317
C10:C6	1.434
N19:N15	1.345

angle	value (degrees)
C1-C2-C3	118.5
C1-C2-C6	123.7
C3-C2-C6	117.8
C2-C3-C4	117.4
C2-C3-O5	120.4
C4-C3-O5	122.2
C2-C6-C7	130.7
C2-C6-C10	124.4
C7-C6-C10	104.7
C6-C7-O8	111.2
C7-O8-C9	107.4
O8-C9-C10	108.9
C9-C10-O11	131.6
C9-C10-C6	107.7